Conformers of CN(/C=C/Cc1ccccc1)CB(O)O, computed (gas phase, atoms numbered as in the SMILES, hydrogens last, machine-learned potential, ±0.004 eV)

{"conformer": "1", "shape": "C1-N2-C3-C4 -142°; C3-C4-C5-C6 -122°; C4-C5-C6-C7 -120°; C1-N2-C12-B13 -151°; N2-C12-B13-O14 -162°", "energy_above_the_lowest_ev": 0.000}
{"conformer": "2", "shape": "C1-N2-C3-C4 4°; C3-C4-C5-C6 118°; C4-C5-C6-C7 -71°; C1-N2-C12-B13 70°; N2-C12-B13-O14 -160°", "energy_above_the_lowest_ev": 0.032}
{"conformer": "3", "shape": "C1-N2-C3-C4 153°; C3-C4-C5-C6 120°; C4-C5-C6-C7 -70°; C1-N2-C12-B13 -71°; N2-C12-B13-O14 149°", "energy_above_the_lowest_ev": 0.044}
{"conformer": "4", "shape": "C1-N2-C3-C4 153°; C3-C4-C5-C6 118°; C4-C5-C6-C7 -71°; C1-N2-C12-B13 -71°; N2-C12-B13-O14 -30°", "energy_above_the_lowest_ev": 0.044}
{"conformer": "5", "shape": "C1-N2-C3-C4 153°; C3-C4-C5-C6 -115°; C4-C5-C6-C7 -128°; C1-N2-C12-B13 -80°; N2-C12-B13-O14 -151°", "energy_above_the_lowest_ev": 0.176}